Vibrations (calculated, gas phase, harmonic):

**C/C(Cl)=C\C=O, C4H5ClO**

Frequencies (harmonic, cm-1): 113, 174, 203, 211, 337, 409, 462, 501, 760, 880, 977, 1003, 1064, 1102, 1165, 1314, 1420, 1438, 1481, 1490, 1675, 1737, 2972, 3056, 3123, 3161, 3204
Zero-point energy: 50.7 kcal/mol
Entropy at 298.15 K (vibrations below 60 cm^-1 counted as 60): 342.2 J/(mol K)
Rotational constants (GHz): 6.676, 1.435, 1.190

**C/C(Cl)=C/CCl, C4H6Cl2**

Frequencies (harmonic, cm-1): 39, 124, 205, 230, 311, 377, 483, 505, 642, 739, 839, 912, 1016, 1069, 1122, 1130, 1225, 1280, 1339, 1421, 1480, 1491, 1498, 1718, 3046, 3099, 3119, 3140, 3169, 3183
Zero-point energy: 57.1 kcal/mol
Entropy at 298.15 K (vibrations below 60 cm^-1 counted as 60): 358.4 J/(mol K)
Rotational constants (GHz): 4.224, 1.099, 0.939